Conformers (computed, gas phase, atoms numbered as in the SMILES, hydrogens last, from a machine-learned potential, ±0.4 kJ/mol)

O=C(CC(F)F)NCCO

conformer: shape | ΔE (kJ/mol)
1: O1-C2-C3-C4 -61°; C2-C3-C4-F5 -67°; O1-C2-N7-C8 5°; C2-N7-C8-C9 -67°; N7-C8-C9-O10 87°; hydrogen bond O10-H···O1 1.88 Å | 0.0
2: O1-C2-C3-C4 -54°; C2-C3-C4-F5 175°; O1-C2-N7-C8 8°; C2-N7-C8-C9 100°; N7-C8-C9-O10 61° | 0.7
3: O1-C2-C3-C4 -71°; C2-C3-C4-F5 -62°; O1-C2-N7-C8 11°; C2-N7-C8-C9 73°; N7-C8-C9-O10 57° | 1.3
4: O1-C2-C3-C4 56°; C2-C3-C4-F5 69°; O1-C2-N7-C8 -4°; C2-N7-C8-C9 157°; N7-C8-C9-O10 55° | 3.3
5: O1-C2-C3-C4 53°; C2-C3-C4-F5 -173°; O1-C2-N7-C8 -2°; C2-N7-C8-C9 -140°; N7-C8-C9-O10 -56° | 3.9

COC(=O)/C(=C/c1ccc(/C=N/O)cn1)c1conn1

1: C1-O2-C3-O4 1°; O2-C3-C5-C6 11°; C5-C6-C7-C8 -36°; C9-C10-C11-N12 0°; C11-N12-O13-H28 -180° | 0.0
2: C1-O2-C3-O4 1°; O2-C3-C5-C6 11°; C5-C6-C7-C8 -33°; C9-C10-C11-N12 -178°; C11-N12-O13-H28 180° | 2.5
3: C1-O2-C3-O4 3°; O2-C3-C5-C6 -156°; C5-C6-C7-C8 156°; C9-C10-C11-N12 0°; C11-N12-O13-H28 -180° | 3.3
4: C1-O2-C3-O4 3°; O2-C3-C5-C6 -156°; C5-C6-C7-C8 158°; C9-C10-C11-N12 -178°; C11-N12-O13-H28 -179° | 5.5

COC(=O)/C(=C/c1ccc(/C=N\O)cn1)c1conn1

1: C1-O2-C3-O4 0°; O2-C3-C5-C6 -13°; C5-C6-C7-C8 32°; C9-C10-C11-N12 -2°; C11-N12-O13-H28 -179° | 0.0
2: C1-O2-C3-O4 0°; O2-C3-C5-C6 10°; C5-C6-C7-C8 146°; C9-C10-C11-N12 -2°; C11-N12-O13-H28 -179° | 1.1
3: C1-O2-C3-O4 0°; O2-C3-C5-C6 11°; C5-C6-C7-C8 -36°; C9-C10-C11-N12 177°; C11-N12-O13-H28 -179° | 2.4
4: C1-O2-C3-O4 2°; O2-C3-C5-C6 -157°; C5-C6-C7-C8 156°; C9-C10-C11-N12 2°; C11-N12-O13-H28 180° | 3.2
5: C1-O2-C3-O4 3°; O2-C3-C5-C6 -155°; C5-C6-C7-C8 157°; C9-C10-C11-N12 -179°; C11-N12-O13-H28 180° | 5.1

COC(=O)/C(=C\c1ccc(/C=N/O)cn1)c1conn1

1: C1-O2-C3-O4 -10°; O2-C3-C5-C6 -60°; C5-C6-C7-C8 161°; C9-C10-C11-N12 -1°; C11-N12-O13-H28 -180° | 0.0
2: C1-O2-C3-O4 -10°; O2-C3-C5-C6 -61°; C5-C6-C7-C8 163°; C9-C10-C11-N12 180°; C11-N12-O13-H28 179° | 1.9
3: C1-O2-C3-O4 5°; O2-C3-C5-C6 42°; C5-C6-C7-C8 38°; C9-C10-C11-N12 -1°; C11-N12-O13-H28 -180° | 5.7

NCCNCC(N)=O

1: H9-N1-C2-C3 76°; N1-C2-C3-N4 61°; C2-C3-N4-C5 -171°; C3-N4-C5-C6 -169°; N4-C5-C6-N7 17° | 0.0
2: H9-N1-C2-C3 75°; N1-C2-C3-N4 60°; C2-C3-N4-C5 76°; C3-N4-C5-C6 83°; N4-C5-C6-N7 21° | 1.0
3: H9-N1-C2-C3 -175°; N1-C2-C3-N4 66°; C2-C3-N4-C5 -178°; C3-N4-C5-C6 172°; N4-C5-C6-N7 -18° | 5.8
4: H9-N1-C2-C3 -161°; N1-C2-C3-N4 -54°; C2-C3-N4-C5 -61°; C3-N4-C5-C6 -80°; N4-C5-C6-N7 -23° | 6.3
5: H9-N1-C2-C3 -57°; N1-C2-C3-N4 -180°; C2-C3-N4-C5 179°; C3-N4-C5-C6 -82°; N4-C5-C6-N7 -21° | 6.4

CC(=O)CNS(=O)(=O)CN(C)C

1: C1-C2-C4-N5 -165°; C2-C4-N5-S6 97°; C4-N5-S6-O7 49°; N5-S6-C9-N10 64°; S6-C9-N10-C11 85° | 0.0
2: C1-C2-C4-N5 -168°; C2-C4-N5-S6 -160°; C4-N5-S6-O7 -40°; N5-S6-C9-N10 57°; S6-C9-N10-C11 88° | 14.0
3: C1-C2-C4-N5 -178°; C2-C4-N5-S6 98°; C4-N5-S6-O7 173°; N5-S6-C9-N10 -176°; S6-C9-N10-C11 -65° | 15.2